# Conformers, computed (gas phase, atoms numbered as in the SMILES, hydrogens last, ±0.4 kJ/mol)

## O=C[C@]12OCC[C@]1(NC(=O)Nc1ccsc1)[C@H](Br)[C@@H]2O

conformer: shape, energy above the lowest (kJ/mol)
1: O1-C2-C3-O4 -117°; C6-C7-N8-C9 -74°; C7-N8-C9-O10 -12°; N8-C9-N11-C12 176°; C9-N11-C12-C13 -177°; hydrogen bond O20-H···O1 1.87 Å, 0.00
2: O1-C2-C3-O4 -117°; C6-C7-N8-C9 -76°; C7-N8-C9-O10 -10°; N8-C9-N11-C12 -5°; C9-N11-C12-C13 61°; hydrogen bond O20-H···O1 1.87 Å, 0.64
3: O1-C2-C3-O4 -129°; C6-C7-N8-C9 -69°; C7-N8-C9-O10 161°; N8-C9-N11-C12 -178°; C9-N11-C12-C13 180°; hydrogen bond O20-H···O1 1.86 Å, 3.97
4: O1-C2-C3-O4 -117°; C6-C7-N8-C9 -74°; C7-N8-C9-O10 -12°; N8-C9-N11-C12 176°; C9-N11-C12-C13 11°; hydrogen bond O20-H···O1 1.87 Å, 4.27
5: O1-C2-C3-O4 -117°; C6-C7-N8-C9 -74°; C7-N8-C9-O10 -12°; N8-C9-N11-C12 179°; C9-N11-C12-C13 -6°; hydrogen bond O20-H···O1 1.87 Å, 4.57

## O=C[C@H]1N[C@H]2CS[C@H](C(=O)N[C@H]3CCOC3)C[C@]2(/C(S)=N\O)S1

1: O1-C2-C3-N4 -7°; S7-C8-C9-O10 149°; C8-C9-N11-C12 -173°; C9-N11-C12-C13 79°; C17-C18-C19-S20 121°; N4 on C5 equatorial; C9 on C8 equatorial; C19 on C18 axial; S23 on C18 equatorial, 0.00
2: O1-C2-C3-N4 -7°; S7-C8-C9-O10 -133°; C8-C9-N11-C12 178°; C9-N11-C12-C13 170°; C17-C18-C19-S20 121°; N4 on C5 equatorial; C9 on C8 equatorial; C19 on C18 axial; S23 on C18 equatorial, 0.36
3: O1-C2-C3-N4 140°; S7-C8-C9-O10 149°; C8-C9-N11-C12 -175°; C9-N11-C12-C13 -53°; C17-C18-C19-S20 124°; N4 on C5 equatorial; C9 on C8 equatorial; C19 on C18 axial; S23 on C18 equatorial, 10.19
4: O1-C2-C3-N4 -7°; S7-C8-C9-O10 147°; C8-C9-N11-C12 -180°; C9-N11-C12-C13 170°; C17-C18-C19-S20 -46°; N4 on C5 equatorial; C9 on C8 equatorial; C19 on C18 axial; S23 on C18 equatorial; hydrogen bond N4-H···O22 2.01 Å, 10.83
5: O1-C2-C3-N4 139°; S7-C8-C9-O10 -134°; C8-C9-N11-C12 177°; C9-N11-C12-C13 170°; C17-C18-C19-S20 -44°; N4 on C5 equatorial; C9 on C8 equatorial; C19 on C18 axial; S23 on C18 equatorial; hydrogen bond N4-H···O22 1.97 Å, 12.08